Enthalpies of isomers (calculated, gas phase, 298.15 K):

C9H10N2O2 (±1 kJ/mol):

| isomer | enthalpy above the lowest of these (kJ/mol) |
| --- | --- |
| O=C(O)C/C=N/Cc1ccncc1 | 0.0 |
| O=C(O)C/C=N\Cc1ccncc1 | 13.7 |

C14H16N4O2 (±1.3 kJ/mol):

| isomer | enthalpy above the lowest of these (kJ/mol) |
| --- | --- |
| C#Cn1nc2c(/C(=N\O)OC)ccc(C(C)(C)C)c2n1 | 0.0 |
| C#Cn1nc2c(/C(=N/O)OC)ccc(C(C)(C)C)c2n1 | 6.6 |

C11H12O2 (±1 kJ/mol):

| isomer | enthalpy above the lowest of these (kJ/mol) |
| --- | --- |
| CC(=O)/C=C(\O)Cc1ccccc1 | 0.0 |
| CC(=O)/C=C(/O)Cc1ccccc1 | 42.3 |

C9H10FNO2 (±2 kJ/mol):

| isomer | enthalpy above the lowest of these (kJ/mol) |
| --- | --- |
| O=C(Cc1ccncc1)C[C@@H](O)F | 0.0 |
| NCC(=O)[C@@H](O)c1ccc(F)cc1 | 27.4 |